# Calculated geometry (isolated molecules, Å, at the energy minimum)

39
C10H17N5O3S4
H -1.499 0.800 4.390
H -1.585 -0.349 -2.297
C -0.731 -0.072 0.510
H 1.353 -2.104 1.625
O 2.333 2.390 1.340
N 1.761 2.996 -1.602
N -0.826 -0.888 -1.911
H 0.186 -3.358 2.113
H 0.842 -0.967 -0.712
S 1.649 1.143 1.545
S -3.407 -2.487 -4.994
H 0.649 0.110 3.412
C 1.622 1.543 -1.601
C -1.653 -2.532 -3.429
C 0.131 1.227 0.636
N -2.536 -3.898 -4.900
H 2.466 1.014 -1.148
O 0.149 -2.950 -1.942
N -1.616 -3.772 -4.004
C -0.676 -2.161 -2.349
C 0.334 1.144 -0.912
C -0.042 -0.346 -0.842
C 0.380 -2.538 1.424
H -0.375 2.116 1.007
H -2.122 2.455 4.257
H 1.544 1.202 -2.636
S 0.187 2.442 3.848
C -1.464 1.716 3.807
H 2.084 3.293 -0.689
H 2.472 3.273 -2.265
H 0.327 -2.910 0.404
H -0.485 1.713 -1.359
C 1.166 1.057 3.263
S -0.952 -1.360 1.749
N -2.580 -1.695 -3.856
O 2.331 -0.086 1.238
H -1.746 0.278 0.310
H -1.796 1.517 2.791
H 2.126 1.046 3.781

Structure: CSCS(=O)(=O)[C@H]1[C@@H](CN)[C@H](NC(=O)c2nnsn2)[C@H]1SC

38
C11H22O3S2
C -0.894 -0.898 -2.305
H -0.638 0.732 1.178
C 0.261 0.440 0.637
C -1.194 1.510 -2.804
H 1.507 1.106 -2.523
H -2.119 -2.095 2.923
C -1.042 0.487 -1.672
C 0.189 0.909 -0.827
O 1.327 1.045 1.327
S -0.434 -0.593 3.771
H -2.421 1.515 -0.343
C 2.623 0.918 0.721
H 0.830 -2.470 2.920
H -3.186 0.402 -1.475
O 1.452 -1.951 0.254
C 2.626 1.412 -0.709
H -0.026 -0.940 -2.963
H -0.805 -1.688 -1.564
H -2.338 -0.237 -0.071
H -1.777 -1.110 -2.910
H -1.262 -2.783 4.330
O -0.968 -1.933 0.799
H 1.770 -0.360 -1.585
H -2.062 1.256 -3.412
H 3.612 1.234 -1.140
H -2.453 -1.493 4.564
H -0.326 1.527 -3.462
H 0.074 1.991 -0.682
H 2.946 -0.124 0.758
C -1.689 -1.882 3.896
C 1.542 0.703 -1.511
C 0.750 -1.404 2.700
H 3.275 1.514 1.356
C -2.318 0.543 -0.830
H -1.343 2.516 -2.406
H 1.719 -0.930 2.825
H 2.448 2.490 -0.720
S 0.343 -1.360 0.956

Structure: CSCS(=O)(=O)[C@H]1OCCC[C@H]1C(C)(C)C

38
C11H22O3S2
H 2.165 -1.333 0.187
C 0.034 0.299 1.074
H 2.038 3.118 -0.288
H 0.966 -0.481 3.621
C -0.873 0.637 -3.022
H 0.363 1.527 2.811
H -1.424 -2.027 1.158
H -1.769 0.916 -3.576
H 0.446 3.349 -1.036
O -2.220 -0.384 -0.993
H -0.075 -3.159 1.339
H 0.501 -2.170 3.450
C -1.735 -1.893 -3.726
C 1.964 -1.361 1.259
H 2.623 -0.642 1.744
H -2.382 -1.436 -4.471
S -1.352 0.721 -1.299
H -0.106 1.396 -3.164
O -1.815 2.063 -1.070
C 0.711 1.477 1.781
C 0.493 -1.093 1.578
H -0.259 -2.224 -0.142
H -0.703 2.867 0.960
H -0.731 -0.910 3.366
C 0.231 0.452 -0.450
H -1.433 -2.879 -4.071
H -2.246 -1.973 -2.772
H 0.748 3.636 1.593
H 2.238 -2.354 1.617
C 0.296 -1.160 3.094
S -0.213 -0.940 -3.554
H -1.038 0.367 1.288
H 1.793 1.336 1.806
H 0.576 -0.481 -0.894
C 0.379 2.767 1.050
O 1.160 1.414 -0.858
C -0.368 -2.186 0.942
C 1.016 2.746 -0.330

Structure: CSCS(=O)(=O)[C@H]1OCCC[C@@H]1C(C)(C)C

24
C6H9BN2O4S2
H 0.750 -2.939 3.571
H -1.681 1.676 0.112
O -2.353 -0.170 -1.815
O -0.007 -2.504 3.974
S 0.525 2.473 -0.277
C 1.504 -2.306 0.055
O -0.156 0.444 -2.802
N 1.020 -2.384 1.294
H -2.063 -0.528 2.658
C 0.941 -1.479 -0.910
N -0.671 -0.809 0.723
H 2.369 -2.915 -0.169
H -1.604 2.543 -1.441
B -0.627 -1.722 3.067
C -0.160 -0.752 -0.500
H 0.428 4.001 -2.135
C -1.079 1.857 -0.776
H 2.078 3.608 -1.624
H 1.161 2.439 -2.603
O -1.728 -1.020 3.412
C 1.092 3.197 -1.829
H 1.331 -1.390 -1.912
C -0.052 -1.630 1.588
S -1.015 0.310 -1.661

Structure: CSCS(=O)(=O)c1ccnc(B(O)O)n1